# Conformers of COC(=O)C(=O)CCl (computed, isolated molecules, atoms numbered as in the SMILES, hydrogens last, from a machine-learned potential, ±0.1 kcal/mol)

conformer	shape	ΔE (kcal/mol)
1	C1-O2-C3-O4 0°; O2-C3-C5-O6 -34°; C3-C5-C7-Cl8 -66°	0.00
2	C1-O2-C3-O4 0°; O2-C3-C5-O6 -1°; C3-C5-C7-Cl8 -180°	0.09
3	C1-O2-C3-O4 1°; O2-C3-C5-O6 -143°; C3-C5-C7-Cl8 57°	1.12

13
COC(=O)C(=O)CCl conformer 1, 0.00 kcal/mol
C -1.97 0.81 -1.28
O -0.74 1.02 -0.57
C -0.06 -0.08 -0.31
O -0.38 -1.20 -0.62
C 1.27 0.21 0.39
O 1.91 1.21 0.15
C 1.74 -0.87 1.33
Cl 0.58 -0.94 2.69
H -2.60 0.10 -0.74
H -2.44 1.78 -1.34
H -1.76 0.41 -2.27
H 1.73 -1.84 0.85
H 2.72 -0.61 1.72

13
COC(=O)C(=O)CCl conformer 2, 0.09 kcal/mol
C -2.29 1.07 0.27
O -1.03 0.94 -0.40
C -0.23 0.03 0.11
O -0.47 -0.67 1.06
C 1.10 -0.07 -0.65
O 1.34 0.61 -1.61
C 2.03 -1.11 -0.06
Cl 3.55 -1.21 -0.93
H -2.13 1.35 1.31
H -2.82 1.85 -0.26
H -2.83 0.13 0.23
H 2.23 -0.86 0.98
H 1.54 -2.08 -0.07

13
COC(=O)C(=O)CCl conformer 3, 1.12 kcal/mol
C -0.10 1.33 1.79
O -0.27 0.29 0.82
C 0.84 -0.00 0.13
O 1.91 0.51 0.28
C 0.57 -1.12 -0.88
O 1.40 -1.96 -1.10
C -0.78 -1.11 -1.57
Cl -0.98 0.45 -2.40
H 0.19 2.25 1.30
H -1.07 1.43 2.27
H 0.66 1.05 2.51
H -0.81 -1.90 -2.31
H -1.59 -1.21 -0.85